**Conformers (calculated, gas phase, atoms numbered as in the SMILES, hydrogens last, ±0.4 kJ/mol)**

C[C@H](c1cnc2cnnnc2c1)c1nncs1:

| conformer | shape | relative energy (kJ/mol) |
| --- | --- | --- |
| 1 | C1-C2-C3-C4 174°; C1-C2-C13-N14 -121° | 0.0 |
| 2 | C1-C2-C3-C4 -64°; C1-C2-C13-N14 36° | 0.2 |
| 3 | C1-C2-C3-C4 -51°; C1-C2-C13-N14 -129° | 5.7 |

CC(C)[C@H]1CC[C@@H](CCO)C1=O:

| conformer | shape | relative energy (kJ/mol) |
| --- | --- | --- |
| 1 | C1-C2-C4-C5 -60°; C6-C7-C8-C9 -175°; C7-C8-C9-O10 -76°; C8-C9-O10-H30 68°; hydrogen bond O10-H···O12 1.95 Å | 0.0 |
| 2 | C1-C2-C4-C5 71°; C6-C7-C8-C9 -168°; C7-C8-C9-O10 -81°; C8-C9-O10-H30 48°; hydrogen bond O10-H···O12 1.86 Å | 0.9 |
| 3 | C1-C2-C4-C5 163°; C6-C7-C8-C9 166°; C7-C8-C9-O10 46°; C8-C9-O10-H30 -79°; hydrogen bond O10-H···O12 2.10 Å | 2.3 |
| 4 | C1-C2-C4-C5 47°; C6-C7-C8-C9 166°; C7-C8-C9-O10 47°; C8-C9-O10-H30 -80°; hydrogen bond O10-H···O12 2.09 Å | 3.1 |
| 5 | C1-C2-C4-C5 -54°; C6-C7-C8-C9 -67°; C7-C8-C9-O10 -59°; C8-C9-O10-H30 -65° | 7.1 |

O=S(=O)(c1ccc(OCO)nc1)[C@H]1CCC[C@H]2CCOC[C@H]21:

| conformer | shape | relative energy (kJ/mol) |
| --- | --- | --- |
| 1 | O1-S2-C4-C5 -33°; C6-C7-O8-C9 -177°; C7-O8-C9-O10 -69°; O8-C9-O10-H27 74°; O1-S2-C13-C14 -178°; S2 on C13 equatorial; C18 on C17 equatorial; C21 on C22 axial; C16 on C17 axial; C13 on C22 equatorial; hydrogen bond O10-H···N11 2.20 Å | 0.0 |
| 2 | O1-S2-C4-C5 -33°; C6-C7-O8-C9 175°; C7-O8-C9-O10 70°; O8-C9-O10-H27 -74°; O1-S2-C13-C14 64°; S2 on C13 equatorial; C18 on C17 equatorial; C21 on C22 axial; C16 on C17 axial; C13 on C22 equatorial; hydrogen bond O10-H···N11 2.20 Å | 6.6 |
| 3 | O1-S2-C4-C5 -30°; C6-C7-O8-C9 178°; C7-O8-C9-O10 178°; O8-C9-O10-H27 69°; O1-S2-C13-C14 -177°; S2 on C13 equatorial; C18 on C17 equatorial; C21 on C22 axial; C16 on C17 axial; C13 on C22 equatorial | 15.4 |
| 4 | O1-S2-C4-C5 -161°; C6-C7-O8-C9 174°; C7-O8-C9-O10 70°; O8-C9-O10-H27 -74°; O1-S2-C13-C14 -48°; hydrogen bond O10-H···N11 2.19 Å | 16.9 |
| 5 | O1-S2-C4-C5 20°; C6-C7-O8-C9 -175°; C7-O8-C9-O10 -69°; O8-C9-O10-H27 74°; O1-S2-C13-C14 -47°; hydrogen bond O10-H···N11 2.18 Å | 17.3 |

O=S(=O)(c1ccc(OCO)nc1)[C@H]1CCC[C@H]2CCOC[C@@H]21:

| conformer | shape | relative energy (kJ/mol) |
| --- | --- | --- |
| 1 | O1-S2-C4-C5 -25°; C6-C7-O8-C9 175°; C7-O8-C9-O10 69°; O8-C9-O10-H27 -75°; O1-S2-C13-C14 43°; S2 on C13 equatorial; C18 on C17 equatorial; C21 on C22 equatorial; C16 on C17 equatorial; C13 on C22 equatorial; hydrogen bond O10-H···N11 2.19 Å | 0.0 |
| 2 | O1-S2-C4-C5 -32°; C6-C7-O8-C9 178°; C7-O8-C9-O10 179°; O8-C9-O10-H27 69°; O1-S2-C13-C14 162°; S2 on C13 equatorial; C18 on C17 equatorial; C21 on C22 equatorial; C16 on C17 equatorial; C13 on C22 equatorial | 17.9 |
| 3 | O1-S2-C4-C5 32°; C6-C7-O8-C9 175°; C7-O8-C9-O10 70°; O8-C9-O10-H27 -74°; O1-S2-C13-C14 61°; hydrogen bond O10-H···N11 2.19 Å | 18.2 |
| 4 | O1-S2-C4-C5 -163°; C6-C7-O8-C9 180°; C7-O8-C9-O10 -177°; O8-C9-O10-H27 -69°; O1-S2-C13-C14 -66°; S2 on C13 equatorial; C18 on C17 equatorial; C21 on C22 equatorial; C16 on C17 equatorial; C13 on C22 equatorial | 18.5 |
| 5 | O1-S2-C4-C5 -164°; C6-C7-O8-C9 -176°; C7-O8-C9-O10 -69°; O8-C9-O10-H27 74°; O1-S2-C13-C14 -50°; hydrogen bond O10-H···N11 2.19 Å | 18.6 |

O=S(=O)(c1ccc(OCO)nc1)[C@H]1CCC[C@@H]2CCOC[C@H]21:

| conformer | shape | relative energy (kJ/mol) |
| --- | --- | --- |
| 1 | O1-S2-C4-C5 149°; C6-C7-O8-C9 175°; C7-O8-C9-O10 69°; O8-C9-O10-H27 -73°; O1-S2-C13-C14 163°; S2 on C13 axial; C18 on C17 equatorial; C21 on C22 equatorial; C16 on C17 equatorial; C13 on C22 equatorial; hydrogen bond O10-H···N11 2.18 Å | 0.0 |
| 2 | O1-S2-C4-C5 -134°; C6-C7-O8-C9 -177°; C7-O8-C9-O10 -69°; O8-C9-O10-H27 74°; O1-S2-C13-C14 42°; S2 on C13 axial; C18 on C17 equatorial; C21 on C22 equatorial; C16 on C17 equatorial; C13 on C22 equatorial; hydrogen bond O10-H···N11 2.19 Å | 3.2 |
| 3 | O1-S2-C4-C5 18°; C6-C7-O8-C9 -179°; C7-O8-C9-O10 -178°; O8-C9-O10-H27 -70°; O1-S2-C13-C14 -66°; S2 on C13 axial; C18 on C17 equatorial; C21 on C22 equatorial; C16 on C17 equatorial; C13 on C22 equatorial | 15.4 |
| 4 | O1-S2-C4-C5 24°; C6-C7-O8-C9 -174°; C7-O8-C9-O10 -69°; O8-C9-O10-H27 74°; O1-S2-C13-C14 168°; hydrogen bond O10-H···N11 2.17 Å | 27.5 |
| 5 | O1-S2-C4-C5 18°; C6-C7-O8-C9 -175°; C7-O8-C9-O10 -69°; O8-C9-O10-H27 74°; O1-S2-C13-C14 -56°; hydrogen bond O10-H···N11 2.18 Å | 31.8 |

C1CC[C@H]2SCS[C@H]3NCC[C@]23SC1:

| conformer | shape | relative energy (kJ/mol) |
| --- | --- | --- |
| 1 | C3 on C4 equatorial; N9 on C8 equatorial; C11 on C12 equatorial; S13 on C12 axial | 0.0 |
| 2 | differs in other angles | 15.0 |
| 3 | differs in other angles | 27.5 |